Computed isomers (isolated molecules, 298.15 K)

C12H18N4S (±1.1 kJ/mol)

isomer	enthalpy above the lowest of these (kJ/mol)
C(=N/c1nccs1)/N1CC[C@H]2CCCN[C@H]2C1	59.8
C(=N/c1nccs1)/N1CC[C@H]2CCCN[C@@H]2C1	27.9
C(=N\c1nccs1)/N1CC[C@H]2CCCN[C@H]2C1	3.9
C(=N\c1nccs1)/N1CC[C@H]2CCCN[C@@H]2C1	0.0

C10H11N3O (±1 kJ/mol)

isomer	enthalpy above the lowest of these (kJ/mol)
N#Cc1ccc(/C(CCN)=N\O)cc1	8.9
N#Cc1ccc(/C(CCN)=N/O)cc1	0.0

C10H18O2 (±0.9 kJ/mol)

isomer	enthalpy above the lowest of these (kJ/mol)
C=C[C@H](COC)O/C=C/C(C)C	0.3
C=C[C@H](COC)O/C=C\C(C)C	0.0

C4H9NOS (±0.7 kJ/mol)

isomer	enthalpy above the lowest of these (kJ/mol)
CS[C@H]1C[N@@]1CO	1.6
CS[C@H]1C[N@]1CO	0.0

C14H24N3O2P (±1.3 kJ/mol)

isomer	enthalpy above the lowest of these (kJ/mol)
C[P@](CNC(=O)[C@]1(C(C)(C)C)CCCN1)c1cocn1	0.5
C[P@](CNC(=O)[C@@]1(C(C)(C)C)CCCN1)c1cocn1	0.0

C7H14O2Si (±0.8 kJ/mol)

isomer	enthalpy above the lowest of these (kJ/mol)
C=C[C@H]([SiH3])O/C=C\CCO	5.2
C=C[C@H]([SiH3])O/C=C/CCO	0.0

C12H10O (±2 kJ/mol)

isomer	enthalpy above the lowest of these (kJ/mol)
C#CCC=C=COc1ccccc1	414.3
CC#CC=C=COc1ccccc1	390.9
C#C/C=C/C=C/C=C/c1ccco1	362.9
C#C[C@H](C=O)/C=C/c1ccccc1	277.4
c1ccc2c([C@H]3CO3)cccc2c1	116.6
O=C1C=CC=C[C@H]1c1ccccc1	102.8
phenoxybenzene (c1ccc(Oc2ccccc2)cc1)	59.7
1-acetylnaphthalene (CC(=O)c1cccc2ccccc12)	0.0

C12H12F2 (±3 kJ/mol)

isomer	enthalpy above the lowest of these (kJ/mol)
FC/C=C/[C@H]1C[C@@H]1c1ccc(F)cc1	119.7
FC(F)CC=C=CCc1ccccc1	101.7
FC(F)/C=C(\c1ccccc1)C1CC1	87.8
FC(F)[C@H]1C=C(Cc2ccccc2)C1	82.9
C=CC/C=C/c1cccc(C(F)F)c1	65.2
Cc1ccc(C2=C[C@H](C(F)F)C2)cc1	61.0
C=C(C)c1cccc(/C=C/C(F)F)c1	41.7
C=C(C)/C=C/c1cccc(C(F)F)c1	32.8
Cc1ccc(/C=C/C=C/C(F)F)cc1	29.6
Fc1ccc([C@H]2CCC=C[C@@H]2F)cc1	6.1
Fc1ccc([C@H]2C=CCC[C@@H]2F)cc1	0.0